Effects of one substituent (computed, isolated molecules, 298.15 K, ±0.6 kcal/mol)

Deprotonation enthalpy

| substituent | molecule | product | deprotonation enthalpy (kcal/mol) |
| --- | --- | --- | --- |
| 4-chlorophenyl | CN(Cc1ccco1)C(=O)Cc1ccc(Cl)cc1 | CN(Cc1ccco1)C(=O)[CH-]c1ccc(Cl)cc1 | 350.4 |
| difluoromethyl | CN(Cc1ccco1)C(=O)CC(F)F | CN(Cc1ccco1)C(=O)[CH-]C(F)F | 355.8 |
| 2-hydroxyethyl | CN(Cc1ccco1)C(=O)CCCO | CN(Cc1ccco1)C(=O)[CH-]CCO | 360.3 |
| mercapto | CN(Cc1ccco1)C(=O)CS | CN(Cc1ccco1)C(=O)[CH-]S | 360.7 |
| oxiranyl | CN(Cc1ccco1)C(=O)CC1CO1 | CN(Cc1ccco1)C(=O)[CH-]C1CO1 | 361.3 |
| ethyl | CCCC(=O)N(C)Cc1ccco1 | CC[CH-]C(=O)N(C)Cc1ccco1 | 370.3 |
| H | CC(=O)N(C)Cc1ccco1 | [CH2-]C(=O)N(C)Cc1ccco1 | 372.0 |

| substituent | molecule | product | deprotonation enthalpy (kcal/mol) |
| --- | --- | --- | --- |
| carboxy | N#CC(NC(=O)c1ccccc1)C(=O)O | N#CC([N-]C(=O)c1ccccc1)C(=O)O | 319.9 |
| nitro | N#CC(NC(=O)c1ccccc1)[N+](=O)[O-] | N#CC([N-]C(=O)c1ccccc1)[N+](=O)[O-] | 324.7 |
| cyano | N#CC(C#N)NC(=O)c1ccccc1 | N#CC(C#N)[N-]C(=O)c1ccccc1 | 325.2 |
| bromo | N#CC(Br)NC(=O)c1ccccc1 | N#CC(Br)[N-]C(=O)c1ccccc1 | 325.8 |
| trifluoromethyl | N#CC(NC(=O)c1ccccc1)C(F)(F)F | N#CC([N-]C(=O)c1ccccc1)C(F)(F)F | 329.3 |
| hydroxymethyl | N#CC(CO)NC(=O)c1ccccc1 | N#CC(CO)[N-]C(=O)c1ccccc1 | 330.5 |
| formyl | N#CC(C=O)NC(=O)c1ccccc1 | N#CC(C=O)[N-]C(=O)c1ccccc1 | 330.5 |
| mercapto | N#CC(S)NC(=O)c1ccccc1 | N#CC(S)[N-]C(=O)c1ccccc1 | 330.9 |
| acetamido | CC(=O)NC(C#N)NC(=O)c1ccccc1 | CC(=O)NC(C#N)[N-]C(=O)c1ccccc1 | 331.0 |
| fluoro | N#CC(F)NC(=O)c1ccccc1 | N#CC(F)[N-]C(=O)c1ccccc1 | 331.4 |
| hydroxy | N#CC(O)NC(=O)c1ccccc1 | N#CC(O)[N-]C(=O)c1ccccc1 | 331.8 |
| acetyl | CC(=O)C(C#N)NC(=O)c1ccccc1 | CC(=O)C(C#N)[N-]C(=O)c1ccccc1 | 332.7 |
| acetoxy | CC(=O)OC(C#N)NC(=O)c1ccccc1 | CC(=O)OC(C#N)[N-]C(=O)c1ccccc1 | 333.4 |
| methoxycarbonyl | COC(=O)C(C#N)NC(=O)c1ccccc1 | COC(=O)C(C#N)[N-]C(=O)c1ccccc1 | 334.8 |
| amino | N#CC(N)NC(=O)c1ccccc1 | N#CC(N)[N-]C(=O)c1ccccc1 | 335.1 |
| methoxy | COC(C#N)NC(=O)c1ccccc1 | COC(C#N)[N-]C(=O)c1ccccc1 | 335.4 |
| aminomethyl | N#CC(CN)NC(=O)c1ccccc1 | N#CC(CN)[N-]C(=O)c1ccccc1 | 336.4 |
| isopropyl | CC(C)C(C#N)NC(=O)c1ccccc1 | CC(C)C(C#N)[N-]C(=O)c1ccccc1 | 338.2 |
| methyl | CC(C#N)NC(=O)c1ccccc1 | CC(C#N)[N-]C(=O)c1ccccc1 | 338.3 |
| ethyl | CCC(C#N)NC(=O)c1ccccc1 | CCC(C#N)[N-]C(=O)c1ccccc1 | 338.5 |

Proton affinity

| substituent | molecule | product | proton affinity (kcal/mol) |
| --- | --- | --- | --- |
| 4-cyanophenyl | N#Cc1ccc(CC(=O)SCCC(=O)O)cc1 | N#Cc1ccc(CC(=O)[SH+]CCC(=O)O)cc1 | 193.5 |
| carboxy | O=C(O)CCSC(=O)CC(=O)O | O=C(O)CC[SH+]C(=O)CC(=O)O | 193.7 |
| methoxycarbonyl | COC(=O)CC(=O)SCCC(=O)O | COC(=O)CC(=O)[SH+]CCC(=O)O | 194.5 |
| ethynyl | C#CCC(=O)SCCC(=O)O | C#CCC(=O)[SH+]CCC(=O)O | 195.4 |
| methylthio | CSCC(=O)SCCC(=O)O | CSCC(=O)[SH+]CCC(=O)O | 195.9 |
| mercapto | O=C(O)CCSC(=O)CS | O=C(O)CC[SH+]C(=O)CS | 196.1 |
| dimethylphosphino | CP(C)CC(=O)SCCC(=O)O | CP(C)CC(=O)[SH+]CCC(=O)O | 198.7 |